# Calculated enthalpies of homolysis (isolated molecules, 298.15 K, machine-learned potential, ±1.9 kJ/mol)

## CC(C)(C)N1CCN=N1

bond	radicals formed	enthalpy of homolysis (kJ/mol)
C-C	methyl radical ([CH3]) + C[C](C)N1CCN=N1	345
C-N	tert-butyl radical (C[C](C)C) + C1CN=N[N]1	324
C-H	[CH2]C(C)(C)N1CCN=N1 + hydrogen atom ([H])	428
C-H	CC(C)(C)N1[CH]CN=N1 + hydrogen atom ([H])	375
C-H	CC(C)(C)N1C[CH]N=N1 + hydrogen atom ([H])	341

## CC(C)C1CN=NN1

bond	radicals formed	enthalpy of homolysis (kJ/mol)
C-C	methyl radical ([CH3]) + C[CH]C1CN=NN1	368
C-C	isopropyl radical (C[CH]C) + [CH]1CN=NN1	335
C-H	[CH2]C(C)C1CN=NN1 + hydrogen atom ([H])	424
C-H	C[C](C)C1CN=NN1 + hydrogen atom ([H])	405
C-H	CC(C)[C]1CN=NN1 + hydrogen atom ([H])	379
C-H	CC(C)C1[CH]N=NN1 + hydrogen atom ([H])	347
N-H	CC(C)C1CN=N[N]1 + hydrogen atom ([H])	388

## CC1CN=NN1

bond	radicals formed	enthalpy of homolysis (kJ/mol)
C-C	methyl radical ([CH3]) + [CH]1CN=NN1	344
C-H	[CH2]C1CN=NN1 + hydrogen atom ([H])	427
C-H	C[C]1CN=NN1 + hydrogen atom ([H])	380
C-H	CC1[CH]N=NN1 + hydrogen atom ([H])	350
N-H	CC1CN=N[N]1 + hydrogen atom ([H])	390

## CN(C)N1CCN=N1

bond	radicals formed	enthalpy of homolysis (kJ/mol)
C-N	methyl radical ([CH3]) + C[N]N1CCN=N1	267
N-N	C[N]C + C1CN=N[N]1	235
C-H	[CH2]N(C)N1CCN=N1 + hydrogen atom ([H])	398
C-H	CN(C)N1[CH]CN=N1 + hydrogen atom ([H])	383
C-H	CN(C)N1C[CH]N=N1 + hydrogen atom ([H])	347

## COC(=O)N1CCN=N1

bond	radicals formed	enthalpy of homolysis (kJ/mol)
C-O	methyl radical ([CH3]) + [O]C(=O)N1CCN=N1	371
C-O	methoxy radical (C[O]) + O=[C]N1CCN=N1	413
C-N	CO[C]=O + C1CN=N[N]1	367
C-H	[CH2]OC(=O)N1CCN=N1 + hydrogen atom ([H])	417
C-H	COC(=O)N1[CH]CN=N1 + hydrogen atom ([H])	387
C-H	COC(=O)N1C[CH]N=N1 + hydrogen atom ([H])	344

## COCC1CN=NN1

bond	radicals formed	enthalpy of homolysis (kJ/mol)
C-O	methyl radical ([CH3]) + [O]CC1CN=NN1	353
C-O	methoxy radical (C[O]) + [CH2]C1CN=NN1	364
C-C	[CH2]OC + [CH]1CN=NN1	333
C-H	[CH2]OCC1CN=NN1 + hydrogen atom ([H])	406
C-H	CO[CH]C1CN=NN1 + hydrogen atom ([H])	400
C-H	COC[C]1CN=NN1 + hydrogen atom ([H])	386
C-H	COCC1[CH]N=NN1 + hydrogen atom ([H])	350
N-H	COCC1CN=N[N]1 + hydrogen atom ([H])	395

## COc1ccc(C2CN=NN2)cc1

bond	radicals formed	enthalpy of homolysis (kJ/mol)
C-O	methyl radical ([CH3]) + [O]c1ccc(C2CN=NN2)cc1	273
C-O	methoxy radical (C[O]) + [c]1ccc(C2CN=NN2)cc1	427
C-C	COc1cc[c]cc1 + [CH]1CN=NN1	401
C-H	[CH2]Oc1ccc(C2CN=NN2)cc1 + hydrogen atom ([H])	409
C-H	COc1[c]cc(C2CN=NN2)cc1 + hydrogen atom ([H])	471
C-H	COc1c[c]c(C2CN=NN2)cc1 + hydrogen atom ([H])	472
C-H	COc1ccc([C]2CN=NN2)cc1 + hydrogen atom ([H])	340
C-H	COc1ccc(C2[CH]N=NN2)cc1 + hydrogen atom ([H])	347
N-H	COc1ccc(C2CN=N[N]2)cc1 + hydrogen atom ([H])	393

## CP(C)C1CN=NN1

bond	radicals formed	enthalpy of homolysis (kJ/mol)
C-P	methyl radical ([CH3]) + C[P]C1CN=NN1	312
C-P	C[P]C + [CH]1CN=NN1	263
C-H	[CH2]P(C)C1CN=NN1 + hydrogen atom ([H])	406
C-H	CP(C)[C]1CN=NN1 + hydrogen atom ([H])	356
C-H	CP(C)C1[CH]N=NN1 + hydrogen atom ([H])	337
N-H	CP(C)C1CN=N[N]1 + hydrogen atom ([H])	373